**Conformers, calculated (gas phase, atoms numbered as in the SMILES, hydrogens last, ±0.4 kJ/mol)**

C1CO[C@@H]2CCNCC[C@@H]2SC1

conformer	shape	ΔE (kJ/mol)
1	differs in other angles	0.0
2	differs in other angles	0.4
3	differs in other angles	4.6
4	differs in other angles	5.5
5	differs in other angles	6.3

C1CO[C@@H]2CCNCC[C@H]2SC1

conformer	shape	ΔE (kJ/mol)
1	differs in other angles	0.0
2	differs in other angles	0.2
3	differs in other angles	2.4
4	differs in other angles	6.8
5	differs in other angles	21.9

COC(=O)[C@@H](CO)CNC(C)=O

conformer	shape	ΔE (kJ/mol)
1	C1-O2-C3-O4 0°; O2-C3-C5-C6 63°; C3-C5-C6-O7 -180°; C5-C6-O7-H19 -80°; C3-C5-C8-N9 -63°; hydrogen bond O7-H···O12 1.88 Å	0.0
2	C1-O2-C3-O4 0°; O2-C3-C5-C6 62°; C3-C5-C6-O7 -180°; C5-C6-O7-H19 -80°; C3-C5-C8-N9 -63°; hydrogen bond O7-H···O12 1.88 Å	0.0
3	C1-O2-C3-O4 3°; O2-C3-C5-C6 57°; C3-C5-C6-O7 61°; C5-C6-O7-H19 81°; C3-C5-C8-N9 177°; hydrogen bond O7-H···O12 1.92 Å	11.8
4	C1-O2-C3-O4 -1°; O2-C3-C5-C6 160°; C3-C5-C6-O7 69°; C5-C6-O7-H19 -63°; C3-C5-C8-N9 -171°; hydrogen bond O7-H···O4 2.14 Å	17.9
5	C1-O2-C3-O4 -9°; O2-C3-C5-C6 160°; C3-C5-C6-O7 -56°; C5-C6-O7-H19 70°; C3-C5-C8-N9 -60°; hydrogen bond O7-H···O4 2.27 Å	20.3

COc1nc(F)nn1B(O)OB(O)O

conformer	shape	ΔE (kJ/mol)
1	C1-O2-C3-N4 0°; N7-N8-B9-O10 179°; N8-B9-O10-H18 -180°; N8-B9-O11-B12 -3°; B9-O11-B12-O13 -177°; hydrogen bond O14-H···N7 1.82 Å	0.0
2	C1-O2-C3-N4 0°; N7-N8-B9-O10 179°; N8-B9-O10-H18 -180°; N8-B9-O11-B12 180°; B9-O11-B12-O13 180°; hydrogen bond O10-H···O14 1.99 Å	6.0
3	C1-O2-C3-N4 0°; N7-N8-B9-O10 -1°; N8-B9-O10-H18 180°; N8-B9-O11-B12 -180°; B9-O11-B12-O13 0°; hydrogen bond O10-H···O13 2.00 Å	9.9
4	C1-O2-C3-N4 0°; N7-N8-B9-O10 -180°; N8-B9-O10-H18 -180°; N8-B9-O11-B12 -180°; B9-O11-B12-O13 -1°; hydrogen bond O10-H···O13 1.99 Å	28.7
5	C1-O2-C3-N4 1°; N7-N8-B9-O10 0°; N8-B9-O10-H18 -180°; N8-B9-O11-B12 180°; B9-O11-B12-O13 179°; hydrogen bond O10-H···O14 2.00 Å	28.8